# Computed conformers of OCCN1C=CC=CC1 (gas phase, atoms numbered as in the SMILES, hydrogens last, ±0.4 kJ/mol)

conformer	shape	relative energy (kJ/mol)
1	H10-O1-C2-C3 -47°; O1-C2-C3-N4 58°; C2-C3-N4-C5 -138°	0.00
2	H10-O1-C2-C3 46°; O1-C2-C3-N4 -58°; C2-C3-N4-C5 -73°	2.69
3	H10-O1-C2-C3 179°; O1-C2-C3-N4 179°; C2-C3-N4-C5 -78°	11.79
4	H10-O1-C2-C3 -175°; O1-C2-C3-N4 70°; C2-C3-N4-C5 78°	12.00
5	H10-O1-C2-C3 -66°; O1-C2-C3-N4 -74°; C2-C3-N4-C5 -146°	13.65